# Calculated conformers (gas phase, atoms numbered as in the SMILES, hydrogens last, from a machine-learned potential, ±0.1 kcal/mol)

## Nc1ccc(-c2cc(C(F)F)on2)cc1

conformer	shape	energy above the lowest (kcal/mol)
1	H16-N1-C2-C3 25°; C4-C5-C6-C7 -171°; C7-C8-C9-F10 -11°	0.00
2	H16-N1-C2-C3 -158°; C4-C5-C6-C7 18°; C7-C8-C9-F10 -7°	0.08
3	H16-N1-C2-C3 -158°; C4-C5-C6-C7 -12°; C7-C8-C9-F10 119°	1.04

## Nc1ccc(-c2cc([C@@H]3CO3)on2)cc1

conformer	shape	energy above the lowest (kcal/mol)
1	H16-N1-C2-C3 157°; C4-C5-C6-C7 -9°; C7-C8-C9-C10 61°	0.00
2	H16-N1-C2-C3 -157°; C4-C5-C6-C7 5°; C7-C8-C9-C10 58°	0.01
3	H16-N1-C2-C3 157°; C4-C5-C6-C7 9°; C7-C8-C9-C10 127°	2.07

## Nc1ccc(-c2cc(C=O)on2)cc1

conformer	shape	energy above the lowest (kcal/mol)
1	H15-N1-C2-C3 -158°; C4-C5-C6-C7 -3°; C7-C8-C9-O10 1°	0.00
2	H15-N1-C2-C3 -157°; C4-C5-C6-C7 -169°; C7-C8-C9-O10 180°	1.47